Computed geometry and vibrations (gas phase, Å, at the energy minimum)

O=C(c1ncn(B(O)O)n1)C1CCNCC1, C8H13BN4O3

29
O=C(c1ncn(B(O)O)n1)C1CCNCC1
O 1.2259 1.6404 -1.0621
C 0.4358 0.8549 -0.5884
C 0.0544 -0.3717 -1.3562
N -0.8626 -1.2875 -0.9102
C -0.8887 -2.1659 -1.8825
N -0.0359 -1.8157 -2.8747
B 0.3003 -2.4587 -4.1528
O -0.3452 -3.6118 -4.4327
O 1.2117 -1.8841 -4.9574
N 0.5777 -0.6523 -2.5340
C -0.1894 1.0020 0.7768
C -0.1334 2.4426 1.2907
C -0.1431 2.4596 2.8213
N -0.9307 1.3253 3.2890
C -0.2050 0.0671 3.1060
C 0.5383 0.0796 1.7649
H -1.4896 -3.0576 -1.9281
H -0.0845 -3.9835 -5.2769
H 1.5470 -1.0676 -4.5694
H -1.2211 0.6561 0.7104
H 0.7646 2.9280 0.9091
H -0.9929 2.9926 0.9080
H 0.8866 2.4338 3.2061
H -0.5981 3.3789 3.1856
H -1.1820 1.4389 4.2601
H 0.5224 -0.1147 3.9075
H -0.9279 -0.7488 3.1199
H 1.5553 0.4556 1.8931
H 0.6102 -0.9354 1.3767

Harmonic vibrations (cm^-1): 21, 44, 59, 80, 100, 119, 135, 170, 213, 248, 259, 300, 314, 366, 420, 471, 498, 514, 522, 587, 627, 632, 655, 660, 697, 754, 777, 799, 843, 892, 905, 912, 954, 973, 998, 1000, 1019, 1033, 1066, 1082, 1100, 1134, 1161, 1167, 1169, 1206, 1250, 1257, 1266, 1293, 1319, 1325, 1338, 1351, 1357, 1372, 1404, 1420, 1459, 1474, 1484, 1498, 1499, 1516, 1524, 1528, 1553, 1761, 2949, 2972, 3043, 3057, 3067, 3081, 3093, 3105, 3112, 3271, 3551, 3789, 3880
Zero-point energy: 147.1 kcal/mol
Entropy at 298.15 K (vibrations below 60 cm^-1 counted as 60): 509.7 J/(mol K)
Rotational constants (GHz): 1.565, 0.230, 0.209

O=C(c1ncn[nH]1)[C@H](c1cccc(/C=N/O)c1)C(F)(F)F, C12H9F3N4O2

30
O=C(c1ncn[nH]1)[C@H](c1cccc(/C=N/O)c1)C(F)(F)F
O 0.3863 -1.1461 -2.5025
C 1.1392 -0.7054 -1.6629
C 2.1025 -1.5974 -0.9880
N 3.0345 -1.2644 -0.1096
C 3.6201 -2.4564 0.1616
N 3.1097 -3.4923 -0.4914
N 2.1417 -2.9185 -1.2201
C 1.1438 0.7315 -1.1757
C 0.2252 0.8505 0.0228
C 0.7184 1.3484 1.2233
C -0.1215 1.4583 2.3295
C -1.4478 1.0695 2.2447
C -1.9506 0.5586 1.0431
C -3.3438 0.1324 0.9024
N -4.1489 0.1956 1.8915
O -5.4148 -0.2599 1.5188
C -1.1076 0.4483 -0.0604
C 0.8015 1.7080 -2.2864
F 1.6126 1.5251 -3.3352
F 0.9785 2.9629 -1.8601
F -0.4511 1.6084 -2.7217
H 4.4389 -2.5728 0.8485
H 1.5576 -3.4538 -1.8397
H 2.1581 0.9748 -0.8612
H 1.7560 1.6436 1.2949
H 0.2667 1.8494 3.2590
H -2.1047 1.1520 3.0978
H -3.6862 -0.2392 -0.0605
H -5.9212 -0.1609 2.3279
H -1.4931 0.0497 -0.9903

Harmonic vibrations (cm^-1): 16, 27, 49, 61, 63, 83, 93, 114, 146, 152, 184, 192, 238, 275, 284, 315, 325, 333, 378, 415, 449, 456, 517, 532, 549, 572, 596, 634, 658, 686, 696, 708, 717, 773, 809, 839, 868, 900, 909, 920, 937, 968, 972, 976, 1006, 1006, 1015, 1020, 1092, 1112, 1136, 1168, 1186, 1194, 1205, 1211, 1251, 1288, 1297, 1300, 1308, 1321, 1348, 1356, 1387, 1428, 1440, 1478, 1498, 1530, 1570, 1633, 1654, 1681, 1758, 3101, 3124, 3182, 3188, 3201, 3215, 3280, 3655, 3842
Zero-point energy: 131.6 kcal/mol
Entropy at 298.15 K (vibrations below 60 cm^-1 counted as 60): 584.7 J/(mol K)
Rotational constants (GHz): 0.379, 0.203, 0.169